Tautomers, computed (isolated molecules, 298.15 K, ±0.6 kcal/mol)

tautomer A	tautomer B	ΔH (A to B) (kcal/mol)	ΔG (A to B) (kcal/mol)
N#Cc1ccc(-c2c(O)[nH]c(O)c2CO)cc1	N#Cc1ccc(C2C(=O)NC(=O)C2CO)cc1	-30.0	-29.6
N#Cc1ccc(C2C(=O)NC(O)=C2CO)cc1	N#Cc1ccc(C2C(=O)NC(=O)C2CO)cc1	-20.7	-20.0
N#Cc1ccc(C2=C(O)N=C(O)C2CO)cc1	N#Cc1ccc(C2C(=O)NC(=O)C2CO)cc1	-26.5	-26.6
N#Cc1ccc(C2C(=O)N=C(O)C2CO)cc1	N#Cc1ccc(C2C(=O)NC(=O)C2CO)cc1	-17.3	-17.2
NC(=O)c1c(O)[nH]c(O)c1[SiH3]	NC(=O)C1C(=O)NC(=O)C1[SiH3]	-21.4	-21.9
N=C(O)C1C(O)=NC(O)=C1[SiH3]	NC(=O)C1C(=O)NC(=O)C1[SiH3]	-44.8	-44.9
NC(=O)C1C(O)=NC(O)=C1[SiH3]	NC(=O)C1C(=O)NC(=O)C1[SiH3]	-28.1	-28.4
NC(=O)C1C(=O)N=C(O)C1[SiH3]	NC(=O)C1C(=O)NC(=O)C1[SiH3]	-14.7	-15.9